# Bonds broken and formed, calculated (isolated molecules, 298.15 K, bond dissociation enthalpies in kJ/mol, from a machine-learned potential, ±2 kJ/mol)

CC(C)c1cc(-c2ccccc2)[nH]n1 + F (hydrogen fluoride) -> Fc1cc(-c2ccccc2)[nH]n1 + CCC (propane)
Broken: C-C in CC(C)c1cc(-c2ccccc2)[nH]n1 448, F-H in F (hydrogen fluoride) 570
Formed: C-F in Fc1cc(-c2ccccc2)[nH]n1 542, C-H in CCC (propane) 412
ΔH = 1018 - 954 = 64 kJ/mol

CC(C)c1cc(C#N)n[nH]1 + Cl (hydrogen chloride) -> CC(C)(Cl)c1cc(C#N)n[nH]1 + [H][H] (hydrogen)
Broken: C-H in CC(C)c1cc(C#N)n[nH]1 359, Cl-H in Cl (hydrogen chloride) 431
Formed: C-Cl in CC(C)(Cl)c1cc(C#N)n[nH]1 302, H-H in [H][H] (hydrogen) 435
ΔH = 790 - 737 = 53 kJ/mol

CC(C)c1cc(C(=O)O)n[nH]1 + Cl (hydrogen chloride) -> O=C(O)c1cc(Cl)[nH]n1 + CCC (propane)
Broken: C-C in CC(C)c1cc(C(=O)O)n[nH]1 460, Cl-H in Cl (hydrogen chloride) 431
Formed: C-Cl in O=C(O)c1cc(Cl)[nH]n1 420, C-H in CCC (propane) 412
ΔH = 891 - 832 = 59 kJ/mol

CC(C)c1cc(C(C)(C)C)[nH]n1 + F (hydrogen fluoride) -> CC(C)(C)c1cc(F)n[nH]1 + CCC (propane)
Broken: C-C in CC(C)c1cc(C(C)(C)C)[nH]n1 446, F-H in F (hydrogen fluoride) 570
Formed: C-F in CC(C)(C)c1cc(F)n[nH]1 542, C-H in CCC (propane) 412
ΔH = 1016 - 954 = 62 kJ/mol

CC(C)c1cc(C(F)(F)F)n[nH]1 + O (water) -> CC(O)c1cc(C(F)(F)F)n[nH]1 + C (methane)
Broken: C-C in CC(C)c1cc(C(F)(F)F)n[nH]1 322, O-H in O (water) 496
Formed: C-O in CC(O)c1cc(C(F)(F)F)n[nH]1 351, C-H in C (methane) 438
ΔH = 818 - 789 = 29 kJ/mol

CC(C)c1cc(C(N)=O)n[nH]1 + S (hydrogen sulfide) -> NS + CC(C)c1cc(C=O)n[nH]1
Broken: N-C in CC(C)c1cc(C(N)=O)n[nH]1 427, S-H in S (hydrogen sulfide) 380
Formed: N-S in NS 279, C-H in CC(C)c1cc(C=O)n[nH]1 385
ΔH = 807 - 664 = 143 kJ/mol

CC(C)c1cc(C2CC2)[nH]n1 + O (water) -> CO (methanol) + CCc1cc(C2CC2)[nH]n1
Broken: C-C in CC(C)c1cc(C2CC2)[nH]n1 330, O-H in O (water) 496
Formed: C-O in CO (methanol) 384, C-H in CCc1cc(C2CC2)[nH]n1 374
ΔH = 826 - 758 = 68 kJ/mol